## Conformers (computed, isolated molecules, atoms numbered as in the SMILES, hydrogens last, ±0.4 kJ/mol)

### CS[C@@H]1C[C@@H](S(C)(=O)=O)[C@@](COc2nnno2)(C(F)(F)F)N1

conformer: shape | ΔE (kJ/mol)
1: C1-S2-C3-C4 60°; C4-C5-S6-C7 -68°; C5-C10-C11-O12 -59°; C10-C11-O12-C13 -92°; C11-O12-C13-N14 -10° | 0.00
2: C1-S2-C3-C4 -173°; C4-C5-S6-C7 -69°; C5-C10-C11-O12 -55°; C10-C11-O12-C13 -178°; C11-O12-C13-N14 2° | 12.13
3: C1-S2-C3-C4 -75°; C4-C5-S6-C7 -72°; C5-C10-C11-O12 -45°; C10-C11-O12-C13 -175°; C11-O12-C13-N14 3° | 13.72
4: C1-S2-C3-C4 -74°; C4-C5-S6-C7 52°; C5-C10-C11-O12 -50°; C10-C11-O12-C13 -175°; C11-O12-C13-N14 3° | 17.43
5: C1-S2-C3-C4 56°; C4-C5-S6-C7 -68°; C5-C10-C11-O12 -170°; C10-C11-O12-C13 92°; C11-O12-C13-N14 -4°; hydrogen bond N22-H···N14 2.17 Å | 18.05

### CS[C@@H]1C[C@@H](S(C)(=O)=O)[C@](COc2nnno2)(C(F)(F)F)N1

1: C1-S2-C3-C4 60°; C4-C5-S6-C7 -68°; C5-C10-C11-O12 165°; C10-C11-O12-C13 116°; C11-O12-C13-N14 4° | 0.00
2: C1-S2-C3-C4 60°; C4-C5-S6-C7 -172°; C5-C10-C11-O12 63°; C10-C11-O12-C13 -158°; C11-O12-C13-N14 -9° | 2.30
3: C1-S2-C3-C4 -75°; C4-C5-S6-C7 -157°; C5-C10-C11-O12 157°; C10-C11-O12-C13 -100°; C11-O12-C13-N14 3° | 3.39
4: C1-S2-C3-C4 61°; C4-C5-S6-C7 -63°; C5-C10-C11-O12 65°; C10-C11-O12-C13 95°; C11-O12-C13-N14 -4° | 3.78
5: C1-S2-C3-C4 -171°; C4-C5-S6-C7 -171°; C5-C10-C11-O12 61°; C10-C11-O12-C13 -158°; C11-O12-C13-N14 -8° | 10.25

### CS[C@@H]1C[C@H](S(C)(=O)=O)[C@@](COc2nnno2)(C(F)(F)F)N1

1: C1-S2-C3-C4 54°; C4-C5-S6-C7 171°; C5-C10-C11-O12 -166°; C10-C11-O12-C13 106°; C11-O12-C13-N14 7° | 0.00
2: C1-S2-C3-C4 -176°; C4-C5-S6-C7 165°; C5-C10-C11-O12 73°; C10-C11-O12-C13 -162°; C11-O12-C13-N14 -10° | 0.77
3: C1-S2-C3-C4 57°; C4-C5-S6-C7 -27°; C5-C10-C11-O12 -50°; C10-C11-O12-C13 -175°; C11-O12-C13-N14 5° | 3.97
4: C1-S2-C3-C4 47°; C4-C5-S6-C7 171°; C5-C10-C11-O12 -69°; C10-C11-O12-C13 156°; C11-O12-C13-N14 9° | 4.28
5: C1-S2-C3-C4 50°; C4-C5-S6-C7 68°; C5-C10-C11-O12 -70°; C10-C11-O12-C13 153°; C11-O12-C13-N14 8° | 4.88

### CS[C@@H]1C[C@H](S(C)(=O)=O)[C@](COc2nnno2)(C(F)(F)F)N1

1: C1-S2-C3-C4 62°; C4-C5-S6-C7 -58°; C5-C10-C11-O12 55°; C10-C11-O12-C13 96°; C11-O12-C13-N14 -7°; hydrogen bond N22-H···N14 2.25 Å | 0.00
2: C1-S2-C3-C4 -165°; C4-C5-S6-C7 68°; C5-C10-C11-O12 59°; C10-C11-O12-C13 91°; C11-O12-C13-N14 16° | 2.56
3: C1-S2-C3-C4 -179°; C4-C5-S6-C7 -54°; C5-C10-C11-O12 59°; C10-C11-O12-C13 -176°; C11-O12-C13-N14 -2° | 10.12

### CS[C@@H]1C[C@H](S(C)(=O)=O)CC[C@@H]1/N=N/c1cccnn1

1: C1-S2-C3-C4 179°; C4-C5-S6-C7 174°; C11-C12-N13-N14 117°; N13-N14-C15-C16 -27°; S2 on C3 equatorial; S6 on C5 equatorial; N13 on C12 axial | 0.00
2: C1-S2-C3-C4 43°; C4-C5-S6-C7 62°; C11-C12-N13-N14 107°; N13-N14-C15-C16 141°; S2 on C3 equatorial; S6 on C5 equatorial; N13 on C12 axial | 5.13
3: C1-S2-C3-C4 -177°; C4-C5-S6-C7 174°; C11-C12-N13-N14 125°; N13-N14-C15-C16 -133°; S2 on C3 equatorial; S6 on C5 equatorial; N13 on C12 axial | 8.92
4: C1-S2-C3-C4 -72°; C4-C5-S6-C7 65°; C11-C12-N13-N14 116°; N13-N14-C15-C16 -136°; S2 on C3 equatorial; S6 on C5 equatorial; N13 on C12 axial | 12.26

### CS[C@@H]1C[C@@H](S(N)(=O)=O)C[C@@H]([C@@H](C)CF)S[C@H](F)O1

1: C1-S2-C3-C4 62°; C4-C5-S6-N7 68°; C5-S6-N7-H27 113°; C10-C11-C12-C13 -63°; C11-C12-C14-F15 -67° | 0.00
2: C1-S2-C3-C4 62°; C4-C5-S6-N7 -171°; C5-S6-N7-H27 -126°; C10-C11-C12-C13 -68°; C11-C12-C14-F15 174° | 3.43
3: C1-S2-C3-C4 -168°; C4-C5-S6-N7 67°; C5-S6-N7-H27 -115°; C10-C11-C12-C13 63°; C11-C12-C14-F15 167° | 8.28
4: C1-S2-C3-C4 -167°; C4-C5-S6-N7 -170°; C5-S6-N7-H27 -128°; C10-C11-C12-C13 -70°; C11-C12-C14-F15 172° | 12.35
5: C1-S2-C3-C4 -168°; C4-C5-S6-N7 -60°; C5-S6-N7-H27 -115°; C10-C11-C12-C13 166°; C11-C12-C14-F15 170° | 13.65